Calculated tautomeric equilibria (gas phase, 298.15 K, ±0.6 kcal/mol)

| tautomer A | tautomer B | ΔH (A to B) (kcal/mol) | ΔG (A to B) (kcal/mol) |
| --- | --- | --- | --- |
| N=C1C=CC(C(=O)CC(=O)O)C=C1 | Nc1ccc(C(=O)CC(=O)O)cc1 | -31.1 | -30.7 |
| N=C1C=CC(C(=O)C=C(O)O)C=C1 | Nc1ccc(C(=O)CC(=O)O)cc1 | -35.2 | -35.9 |
| N=C1C=CC(=C(O)CC(=O)O)C=C1 | Nc1ccc(C(=O)CC(=O)O)cc1 | -26.8 | -27.0 |
| N=C1C=CC(C(=O)CC(=O)O)=CC1 | Nc1ccc(C(=O)CC(=O)O)cc1 | -29.7 | -28.9 |